Molecules relaxed and distorted: calculated positions (Å); atoms in the order of the SMILES, hydrogens last

CC#C[C@H]1C(=O)NC(=O)[C@@H]1B(O)O

0.34 eV higher:
atom x y z
C1 -3.91 0.62 0.02
C2 -2.59 0.14 -0.04
C3 -1.44 -0.28 -0.16
C4 -0.05 -0.71 -0.23
C5 0.31 -1.10 -1.65
O6 -0.24 -1.88 -2.40
N7 1.47 -0.38 -1.94
C8 1.93 0.44 -0.97
O9 2.96 1.10 -1.02
C10 0.98 0.32 0.22
B11 1.78 0.11 1.61
O12 3.03 0.60 1.75
O13 1.21 -0.72 2.50
H14 -4.63 -0.04 -0.48
H15 -4.00 1.64 -0.44
H16 -4.28 0.71 1.03
H17 0.05 -1.61 0.42
H18 1.95 -0.49 -2.85
H19 0.53 1.28 0.31
H20 3.31 1.11 0.94
H21 1.78 -0.74 3.31

Relaxed:
atom x y z
C1 -3.94 0.65 0.03
C2 -2.57 0.15 -0.05
C3 -1.44 -0.26 -0.12
C4 -0.07 -0.73 -0.20
C5 0.31 -1.11 -1.64
O6 -0.25 -1.88 -2.37
N7 1.46 -0.40 -1.96
C8 1.92 0.42 -0.96
O9 2.93 1.10 -1.03
C10 0.99 0.31 0.21
B11 1.79 0.07 1.56
O12 3.01 0.62 1.76
O13 1.21 -0.70 2.51
H14 -4.62 -0.03 -0.49
H15 -4.03 1.63 -0.43
H16 -4.26 0.72 1.07
H17 0.04 -1.64 0.40
H18 1.92 -0.50 -2.85
H19 0.51 1.30 0.32
H20 3.33 1.07 0.96
H21 1.76 -0.78 3.30

CS(=O)(=O)[C@H]1CC[C@@H]1S

Relaxed:
atom x y z
C1 0.21 -0.19 2.55
S2 -0.22 1.02 1.34
O3 0.93 1.85 1.12
O4 -1.47 1.61 1.71
C5 -0.48 0.07 -0.13
C6 -0.75 0.90 -1.41
C7 0.13 -0.11 -2.18
C8 0.75 -0.53 -0.83
S9 1.25 -2.23 -0.53
H10 0.44 0.36 3.46
H11 1.09 -0.74 2.21
H12 -0.63 -0.86 2.70
H13 -1.26 -0.67 0.07
H14 -1.79 1.00 -1.70
H15 -0.28 1.87 -1.33
H16 0.81 0.27 -2.94
H17 -0.46 -0.92 -2.60
H18 1.63 0.08 -0.60
H19 0.09 -2.79 -0.90

1.63 eV higher:
atom x y z
C1 0.24 -0.21 2.53
S2 -0.25 1.02 1.32
O3 0.90 1.89 1.17
O4 -1.48 1.65 1.70
C5 -0.48 0.09 -0.13
C6 -0.69 0.94 -1.39
C7 0.19 -0.12 -2.21
C8 0.75 -0.64 -0.86
S9 1.23 -2.24 -0.54
H10 0.45 0.32 3.50
H11 1.01 -0.69 2.22
H12 -0.65 -0.90 2.72
H13 -1.29 -0.65 0.12
H14 -1.83 0.98 -1.74
H15 -0.34 1.82 -1.39
H16 0.81 0.32 -2.93
H17 -0.50 -0.96 -2.54
H18 1.67 0.03 -0.55
H19 0.17 -2.82 -0.90

FC(F)(F)/C=C/C=C/C=C/c1cccs1

2.34 eV higher:
atom x y z
F1 -1.56 5.28 1.81
C2 -1.70 5.26 0.44
F3 -2.94 5.71 0.18
F4 -0.88 6.34 0.08
C5 -1.42 4.07 -0.21
C6 -0.94 2.94 0.48
C7 -0.62 1.70 -0.23
C8 -0.19 0.59 0.45
C9 0.23 -0.64 -0.17
C10 0.68 -1.69 0.57
C11 0.97 -3.05 -0.14
C12 1.40 -4.04 0.61
C13 1.73 -5.25 -0.35
C14 1.40 -4.81 -1.60
S15 0.91 -3.32 -1.81
H16 -1.37 4.05 -1.39
H17 -0.79 3.02 1.44
H18 -0.67 1.65 -1.32
H19 -0.11 0.61 1.54
H20 0.05 -0.75 -1.29
H21 0.63 -1.68 1.64
H22 1.53 -4.11 1.61
H23 2.07 -6.22 0.01
H24 1.55 -5.52 -2.48

Relaxed:
atom x y z
F1 -1.58 5.22 1.78
C2 -1.70 5.30 0.45
F3 -2.97 5.65 0.18
F4 -0.93 6.31 0.04
C5 -1.34 4.03 -0.24
C6 -0.93 2.93 0.42
C7 -0.58 1.70 -0.23
C8 -0.17 0.60 0.44
C9 0.19 -0.64 -0.19
C10 0.60 -1.73 0.49
C11 0.97 -3.00 -0.09
C12 1.40 -4.12 0.59
C13 1.69 -5.21 -0.27
C14 1.48 -4.90 -1.59
S15 0.93 -3.29 -1.79
H16 -1.43 4.05 -1.31
H17 -0.86 2.97 1.50
H18 -0.65 1.66 -1.31
H19 -0.09 0.65 1.53
H20 0.11 -0.68 -1.27
H21 0.68 -1.67 1.57
H22 1.50 -4.14 1.66
H23 2.04 -6.17 0.07
H24 1.62 -5.54 -2.45